Heats of reaction, calculated (gas phase, 298.15 K, from a machine-learned potential, ±0.7 kcal/mol)

reaction	type	reaction enthalpy (kcal/mol)
O=C(c1ccccc1)C1CCN1 + hydrogen ([H][H]) -> OC(c1ccccc1)C1CCN1	hydrogenation of the C=O bond	-12.2